# Calculated enthalpies of homolysis (isolated molecules, 298.15 K, some bonds left out, ±0.6 kcal/mol)

## C=Cc1c(SC)ccc(C(C)=O)c1C=Nc1cc(O)ncn1

bond: radicals formed, enthalpy of homolysis (kcal/mol)
C-S: C=Cc1c([S])ccc(C(C)=O)c1C=Nc1cc(O)ncn1 + methyl radical ([CH3]), 67.6
C-S: C=Cc1[c]ccc(C(C)=O)c1C=Nc1cc(O)ncn1 + C[S], 86.3
C-H: C=Cc1c(SC)ccc(C(C)=O)c1[C]=Nc1cc(O)ncn1 + hydrogen atom ([H]), 93.5
C-N: C=Cc1c(SC)ccc(C(C)=O)c1C=[N] + Oc1c[c]ncn1, 93.8
C-H: [CH2]Sc1ccc(C(C)=O)c(C=Nc2cc(O)ncn2)c1C=C + hydrogen atom ([H]), 94.3
C-C: C=Cc1c(C=Nc2cc(O)ncn2)[c]ccc1SC + acetyl radical (C[C]=O), 94.9
C-H: [CH2]C(=O)c1ccc(SC)c(C=C)c1C=Nc1cc(O)ncn1 + hydrogen atom ([H]), 96.2
C-H: C=[C]c1c(SC)ccc(C(C)=O)c1C=Nc1cc(O)ncn1 + hydrogen atom ([H]), 98.2
C-C: C=Cc1[c]c(C(C)=O)ccc1SC + [CH]=Nc1cc(O)ncn1, 101.8
O-H: C=Cc1c(SC)ccc(C(C)=O)c1C=Nc1cc([O])ncn1 + hydrogen atom ([H]), 103.9
C-H: C=Cc1c(SC)ccc(C(C)=O)c1C=Nc1cc(O)n[c]n1 + hydrogen atom ([H]), 108.6
C-H: [CH]=Cc1c(SC)ccc(C(C)=O)c1C=Nc1cc(O)ncn1 + hydrogen atom ([H]), 110.8
C-H: C=Cc1c(SC)[c]cc(C(C)=O)c1C=Nc1cc(O)ncn1 + hydrogen atom ([H]), 111.7
C-H: C=Cc1c(SC)c[c]c(C(C)=O)c1C=Nc1cc(O)ncn1 + hydrogen atom ([H]), 111.9
C-C: vinyl radical ([CH]=C) + CSc1[c]c(C=Nc2cc(O)ncn2)c(C(C)=O)cc1, 112.0
C-O: C=Cc1c(SC)ccc(C(C)=O)c1C=Nc1c[c]ncn1 + hydroxyl radical ([OH]), 116.7
C-H: C=Cc1c(SC)ccc(C(C)=O)c1C=Nc1[c]c(O)ncn1 + hydrogen atom ([H]), 117.5

## CC(=O)Nc1ccc2cc(Cl)oc2c1

C-N: acetyl radical (C[C]=O) + [NH]c1ccc2cc(Cl)oc2c1, 81.4
C-C: methyl radical ([CH3]) + O=[C]Nc1ccc2cc(Cl)oc2c1, 88.1
N-H: CC(=O)[N]c1ccc2cc(Cl)oc2c1 + hydrogen atom ([H]), 94.2
C-H: [CH2]C(=O)Nc1ccc2cc(Cl)oc2c1 + hydrogen atom ([H]), 97.8
C-Cl: CC(=O)Nc1ccc2c[c]oc2c1 + chlorine atom ([Cl]), 101.3
C-N: CC([NH])=O + Clc1cc2cc[c]cc2o1, 109.9
C-H: CC(=O)Nc1[c]cc2cc(Cl)oc2c1 + hydrogen atom ([H]), 113.5
C-H: CC(=O)Nc1c[c]c2cc(Cl)oc2c1 + hydrogen atom ([H]), 113.8
C-H: CC(=O)Nc1[c]c2oc(Cl)cc2cc1 + hydrogen atom ([H]), 115.7
C-H: CC(=O)Nc1ccc2[c]c(Cl)oc2c1 + hydrogen atom ([H]), 121.3

## C=C(C)C(C)C=O

C-C: C=C(C)[CH]C + formyl radical ([CH]=O), 69.5
C-C: C=C(C)[CH]C=O + methyl radical ([CH3]), 71.2
C-H: C=C(C)[C](C)C=O + hydrogen atom ([H]), 79.3
C-C: C=[C]C + C[CH]C=O, 87.3
C-H: [CH2]C(=C)C(C)C=O + hydrogen atom ([H]), 88.5
C-H: C=C(C)C(C)[C]=O + hydrogen atom ([H]), 89.5
C-C: C=[C]C(C)C=O + methyl radical ([CH3]), 99.9
C-H: [CH2]C(C=O)C(=C)C + hydrogen atom ([H]), 101.9
C-H: [CH]=C(C)C(C)C=O + hydrogen atom ([H]), 112.0

## C=CC1CCC(=O)C(C(F)(F)F)C1

C-H: C=C[C]1CCC(=O)C(C(F)(F)F)C1 + hydrogen atom ([H]), 84.2
C-C: C=CC1C[CH]C(=O)CC1 + F[C](F)F, 88.5
C-H: C=CC1C[CH]C(=O)C(C(F)(F)F)C1 + hydrogen atom ([H]), 91.9
C-H: C=CC1CCC(=O)[C](C(F)(F)F)C1 + hydrogen atom ([H]), 93.8
C-H: C=CC1[CH]CC(=O)C(C(F)(F)F)C1 + hydrogen atom ([H]), 99.5
C-H: C=CC1[CH]C(C(F)(F)F)C(=O)CC1 + hydrogen atom ([H]), 99.6
C-C: vinyl radical ([CH]=C) + O=C1CC[CH]CC1C(F)(F)F, 100.0
C-H: C=[C]C1CCC(=O)C(C(F)(F)F)C1 + hydrogen atom ([H]), 108.4
C-H: [CH]=CC1CCC(=O)C(C(F)(F)F)C1 + hydrogen atom ([H]), 111.8
C-F: C=CC1CCC(=O)C([C](F)F)C1 + fluorine atom ([F]), 126.5

## CC(C)CC(F)C(F)F

C-C: methyl radical ([CH3]) + C[CH]CC(F)C(F)F, 88.3
C-C: isopropyl radical (C[CH]C) + [CH2]C(F)C(F)F, 89.1
C-C: CC(C)C[CH]F + F[CH]F, 93.7
C-C: [CH2]C(C)C + F[CH]C(F)F, 93.7
C-H: C[C](C)CC(F)C(F)F + hydrogen atom ([H]), 96.9
C-H: CC(C)C[C](F)C(F)F + hydrogen atom ([H]), 98.9
C-H: CC(C)[CH]C(F)C(F)F + hydrogen atom ([H]), 100.7
C-H: [CH2]C(C)CC(F)C(F)F + hydrogen atom ([H]), 101.7
C-H: CC(C)CC(F)[C](F)F + hydrogen atom ([H]), 101.9
C-F: CC(C)C[CH]C(F)F + fluorine atom ([F]), 112.6
C-F: CC(C)CC(F)[CH]F + fluorine atom ([F]), 119.6

## c1cc2ncnc(CCCC3CCCCCC3)c2cn1

C-C: [CH2]c1ncnc2ccncc12 + [CH2]CC1CCCCCC1, 79.7
C-C: [CH2]CCc1ncnc2ccncc12 + [CH]1CCCCCC1, 85.7
C-C: [CH2]Cc1ncnc2ccncc12 + [CH2]C1CCCCCC1, 89.9
C-H: [CH](CCC1CCCCCC1)c1ncnc2ccncc12 + hydrogen atom ([H]), 91.7
C-H: c1cc2ncnc(CCC[C]3CCCCCC3)c2cn1 + hydrogen atom ([H]), 91.9
C-H: [CH]1CCCCC(CCCc2ncnc3ccncc23)C1 + hydrogen atom ([H]), 96.0
C-H: [CH](Cc1ncnc2ccncc12)CC1CCCCCC1 + hydrogen atom ([H]), 96.7
C-H: [CH]1CCCC(CCCc2ncnc3ccncc23)CC1 + hydrogen atom ([H]), 96.8
C-H: [CH]1CCCCCC1CCCc1ncnc2ccncc12 + hydrogen atom ([H]), 97.3
C-H: [CH](CCc1ncnc2ccncc12)C1CCCCCC1 + hydrogen atom ([H]), 98.4
C-C: [c]1ncnc2ccncc12 + [CH2]CCC1CCCCCC1, 99.5
C-H: [c]1nccc2ncnc(CCCC3CCCCCC3)c12 + hydrogen atom ([H]), 104.5
C-H: [c]1nc(CCCC2CCCCCC2)c2cnccc2n1 + hydrogen atom ([H]), 108.3
C-H: [c]1cc2ncnc(CCCC3CCCCCC3)c2cn1 + hydrogen atom ([H]), 108.8
C-H: [c]1cncc2c(CCCC3CCCCCC3)ncnc12 + hydrogen atom ([H]), 115.5

## CC(=O)Nc1cccc(C(=O)OCCl)c1

C-Cl: [CH2]OC(=O)c1cccc(NC(C)=O)c1 + chlorine atom ([Cl]), 81.8
C-N: acetyl radical (C[C]=O) + [NH]c1cccc(C(=O)OCCl)c1, 83.9
C-O: CC(=O)Nc1cccc(C([O])=O)c1 + [CH2]Cl, 86.0
C-C: methyl radical ([CH3]) + O=[C]Nc1cccc(C(=O)OCCl)c1, 88.1
C-O: CC(=O)Nc1cccc([C]=O)c1 + [O]CCl, 96.6
N-H: CC(=O)[N]c1cccc(C(=O)OCCl)c1 + hydrogen atom ([H]), 97.4
C-H: CC(=O)Nc1cccc(C(=O)O[CH]Cl)c1 + hydrogen atom ([H]), 97.9
C-H: [CH2]C(=O)Nc1cccc(C(=O)OCCl)c1 + hydrogen atom ([H]), 99.0
C-C: CC(=O)Nc1c[c]ccc1 + O=[C]OCCl, 108.5
C-N: CC([NH])=O + O=C(OCCl)c1c[c]ccc1, 110.0
C-H: CC(=O)Nc1c[c]cc(C(=O)OCCl)c1 + hydrogen atom ([H]), 113.1
C-H: CC(=O)Nc1[c]ccc(C(=O)OCCl)c1 + hydrogen atom ([H]), 113.5
C-H: CC(=O)Nc1[c]c(C(=O)OCCl)ccc1 + hydrogen atom ([H]), 114.1
C-H: CC(=O)Nc1cc[c]c(C(=O)OCCl)c1 + hydrogen atom ([H]), 114.2

## COc1ccc(C2COC(=O)C2)cc1

C-O: methyl radical ([CH3]) + [O]c1ccc(C2COC(=O)C2)cc1, 65.4
C-H: COc1ccc([C]2COC(=O)C2)cc1 + hydrogen atom ([H]), 85.4
C-H: COc1ccc(C2[CH]C(=O)OC2)cc1 + hydrogen atom ([H]), 95.4
C-H: COc1ccc(C2[CH]OC(=O)C2)cc1 + hydrogen atom ([H]), 97.0
C-H: [CH2]Oc1ccc(C2COC(=O)C2)cc1 + hydrogen atom ([H]), 97.8
C-C: COc1cc[c]cc1 + O=C1C[CH]CO1, 102.2
C-O: methoxy radical (C[O]) + O=C1CC(c2cc[c]cc2)CO1, 102.3
C-H: COc1c[c]c(C2COC(=O)C2)cc1 + hydrogen atom ([H]), 111.8
C-H: COc1[c]cc(C2COC(=O)C2)cc1 + hydrogen atom ([H]), 113.0